# Conformers (calculated, gas phase, atoms numbered as in the SMILES, hydrogens last, ±0.1 kcal/mol)

## O=C(O)[C@H]1CCCC[C@H](Sc2ncn[nH]2)C1

conformer: shape, ΔE (kcal/mol)
1: O1-C2-O3-H17 -1°; O1-C2-C4-C5 -16°; C8-C9-S10-C11 170°; C9-S10-C11-N12 -36°, 0.00
2: O1-C2-O3-H17 2°; O1-C2-C4-C5 -100°; C8-C9-S10-C11 73°; C9-S10-C11-N12 3°, 0.28
3: O1-C2-O3-H17 1°; O1-C2-C4-C5 10°; C8-C9-S10-C11 165°; C9-S10-C11-N12 -15°, 1.36
4: O1-C2-O3-H17 0°; O1-C2-C4-C5 110°; C8-C9-S10-C11 66°; C9-S10-C11-N12 24°, 1.66

## O=C(CC1CCCC1)[C@@H]1CCCC[C@@H]1C(=O)O

1: O1-C2-C3-C4 -5°; C2-C3-C4-C5 -64°; O1-C2-C9-C10 168°; C13-C14-C15-O16 -127°; C14-C15-O17-H39 178°; C2 on C9 equatorial; C15 on C14 axial, 0.00
2: O1-C2-C3-C4 3°; C2-C3-C4-C5 63°; O1-C2-C9-C10 157°; C13-C14-C15-O16 -121°; C14-C15-O17-H39 178°; C2 on C9 equatorial; C15 on C14 axial, 0.04
3: O1-C2-C3-C4 -78°; C2-C3-C4-C5 62°; O1-C2-C9-C10 123°; C13-C14-C15-O16 20°; C14-C15-O17-H39 -178°; C2 on C9 axial; C15 on C14 equatorial, 0.21
4: O1-C2-C3-C4 1°; C2-C3-C4-C5 -172°; O1-C2-C9-C10 168°; C13-C14-C15-O16 39°; C14-C15-O17-H39 -177°; C2 on C9 equatorial; C15 on C14 axial, 1.01
5: O1-C2-C3-C4 -67°; C2-C3-C4-C5 179°; O1-C2-C9-C10 11°; C13-C14-C15-O16 -17°; C14-C15-O17-H39 176°; C2 on C9 equatorial; C15 on C14 axial, 1.06

## O=C(O)[C@H]1CCCC[C@@H]1C(=O)CC1CCCC1

1: O1-C2-O3-H18 -1°; O1-C2-C4-C5 -92°; C8-C9-C10-O11 -111°; C9-C10-C12-C13 108°; C10-C12-C13-C14 175°; C2 on C4 equatorial; C10 on C9 equatorial, 0.00
2: O1-C2-O3-H18 -1°; O1-C2-C4-C5 -117°; C8-C9-C10-O11 -81°; C9-C10-C12-C13 -176°; C10-C12-C13-C14 -66°; C2 on C4 equatorial; C10 on C9 equatorial, 0.37
3: O1-C2-O3-H18 2°; O1-C2-C4-C5 65°; C8-C9-C10-O11 -83°; C9-C10-C12-C13 176°; C10-C12-C13-C14 174°; C2 on C4 equatorial; C10 on C9 equatorial, 1.36
4: O1-C2-O3-H18 -172°; O1-C2-C4-C5 -23°; C8-C9-C10-O11 -100°; C9-C10-C12-C13 -145°; C10-C12-C13-C14 67°; C2 on C4 equatorial; C10 on C9 equatorial; hydrogen bond O3-H···O11 1.88 Å, 2.15